# Computed bonds broken and formed (isolated molecules, 298.15 K, bond dissociation enthalpies in kJ/mol, from a machine-learned potential, ±2 kJ/mol)

c1csc(C2OCOO2)c1 + chloromethane, CCl → methane, C + Clc1ccsc1C1OCOO1: ΔH -12.3 kJ/mol
  broken: H-C in c1csc(C2OCOO2)c1 485.6, C-Cl in chloromethane, CCl 349.7
  formed: H-C in methane, C 438.0, C-Cl in Clc1ccsc1C1OCOO1 409.6